# Calculated bond strengths (isolated molecules, 298.15 K, some bonds left out, machine-learned potential, ±0.6 kcal/mol)

## COC(=O)CNc1cccc(F)c1

| bond | radicals formed | bond dissociation enthalpy (kcal/mol) |
| --- | --- | --- |
| C-F | COC(=O)CNc1c[c]ccc1 + [F] (fluorine atom) | 126.8 |
| C-H | COC(=O)CNc1cc[c]c(F)c1 + [H] (hydrogen atom) | 116.3 |
| C-H | COC(=O)CNc1[c]c(F)ccc1 + [H] (hydrogen atom) | 115.5 |
| C-H | COC(=O)CNc1[c]ccc(F)c1 + [H] (hydrogen atom) | 113.9 |
| C-H | COC(=O)CNc1c[c]cc(F)c1 + [H] (hydrogen atom) | 112.8 |
| C-N | COC(=O)C[NH] + Fc1c[c]ccc1 | 101.6 |
| C-O | C[O] (methoxy radical) + O=[C]CNc1cccc(F)c1 | 101.4 |
| C-H | [CH2]OC(=O)CNc1cccc(F)c1 + [H] (hydrogen atom) | 100.0 |
| N-H | COC(=O)C[N]c1cccc(F)c1 + [H] (hydrogen atom) | 93.0 |
| C-C | CO[C]=O + [CH2]Nc1cccc(F)c1 | 85.0 |
| C-H | COC(=O)[CH]Nc1cccc(F)c1 + [H] (hydrogen atom) | 79.9 |
| C-N | [CH2]C(=O)OC + [NH]c1cccc(F)c1 | 70.5 |

## COC(=O)CNc1cccc(N(C)C)c1

| bond | radicals formed | bond dissociation enthalpy (kcal/mol) |
| --- | --- | --- |
| C-H | COC(=O)CNc1[c]ccc(N(C)C)c1 + [H] (hydrogen atom) | 113.8 |
| C-H | COC(=O)CNc1cc[c]c(N(C)C)c1 + [H] (hydrogen atom) | 112.2 |
| C-H | COC(=O)CNc1c[c]cc(N(C)C)c1 + [H] (hydrogen atom) | 112.0 |
| C-H | COC(=O)CNc1[c]c(N(C)C)ccc1 + [H] (hydrogen atom) | 111.4 |
| C-O | C[O] (methoxy radical) + CN(C)c1cccc(NC[C]=O)c1 | 101.7 |
| C-N | COC(=O)C[NH] + CN(C)c1c[c]ccc1 | 100.5 |
| C-H | [CH2]OC(=O)CNc1cccc(N(C)C)c1 + [H] (hydrogen atom) | 100.4 |
| C-N | COC(=O)CNc1c[c]ccc1 + C[N]C | 94.2 |
| N-H | COC(=O)C[N]c1cccc(N(C)C)c1 + [H] (hydrogen atom) | 90.7 |
| C-H | [CH2]N(C)c1cccc(NCC(=O)OC)c1 + [H] (hydrogen atom) | 89.7 |
| C-C | CO[C]=O + [CH2]Nc1cccc(N(C)C)c1 | 84.7 |
| C-H | COC(=O)[CH]Nc1cccc(N(C)C)c1 + [H] (hydrogen atom) | 78.4 |
| C-N | [CH2]C(=O)OC + CN(C)c1cccc([NH])c1 | 69.3 |
| C-N | C[N]c1cccc(NCC(=O)OC)c1 + [CH3] (methyl radical) | 69.1 |

## COC(=O)CNc1cccc(N)c1

| bond | radicals formed | bond dissociation enthalpy (kcal/mol) |
| --- | --- | --- |
| C-H | COC(=O)CNc1cc[c]c(N)c1 + [H] (hydrogen atom) | 114.3 |
| C-H | COC(=O)CNc1[c]ccc(N)c1 + [H] (hydrogen atom) | 113.7 |
| C-H | COC(=O)CNc1[c]c(N)ccc1 + [H] (hydrogen atom) | 113.5 |
| C-H | COC(=O)CNc1c[c]cc(N)c1 + [H] (hydrogen atom) | 112.3 |
| C-N | COC(=O)CNc1c[c]ccc1 + [NH2] (amino radical) | 104.0 |
| C-O | C[O] (methoxy radical) + Nc1cccc(NC[C]=O)c1 | 101.8 |
| C-N | COC(=O)C[NH] + Nc1c[c]ccc1 | 100.8 |
| C-H | [CH2]OC(=O)CNc1cccc(N)c1 + [H] (hydrogen atom) | 99.8 |
| N-H | COC(=O)C[N]c1cccc(N)c1 + [H] (hydrogen atom) | 91.3 |
| N-H | COC(=O)CNc1cccc([NH])c1 + [H] (hydrogen atom) | 90.3 |
| C-C | CO[C]=O + [CH2]Nc1cccc(N)c1 | 84.7 |
| C-H | COC(=O)[CH]Nc1cccc(N)c1 + [H] (hydrogen atom) | 78.7 |
| C-N | [CH2]C(=O)OC + [NH]c1cccc(N)c1 | 69.4 |

## COC(=O)CNc1cccc(NC(C)=O)c1

| bond | radicals formed | bond dissociation enthalpy (kcal/mol) |
| --- | --- | --- |
| C-H | COC(=O)CNc1[c]ccc(NC(C)=O)c1 + [H] (hydrogen atom) | 114.2 |
| C-H | COC(=O)CNc1cc[c]c(NC(C)=O)c1 + [H] (hydrogen atom) | 114.2 |
| C-H | COC(=O)CNc1[c]c(NC(C)=O)ccc1 + [H] (hydrogen atom) | 112.8 |
| C-H | COC(=O)CNc1c[c]cc(NC(C)=O)c1 + [H] (hydrogen atom) | 112.6 |
| C-N | COC(=O)CNc1c[c]ccc1 + CC([NH])=O | 110.4 |
| C-N | COC(=O)C[NH] + CC(=O)Nc1c[c]ccc1 | 101.9 |
| C-O | C[O] (methoxy radical) + CC(=O)Nc1cccc(NC[C]=O)c1 | 101.7 |
| C-H | [CH2]OC(=O)CNc1cccc(NC(C)=O)c1 + [H] (hydrogen atom) | 99.7 |
| C-H | [CH2]C(=O)Nc1cccc(NCC(=O)OC)c1 + [H] (hydrogen atom) | 97.8 |
| N-H | COC(=O)CNc1cccc([N]C(C)=O)c1 + [H] (hydrogen atom) | 95.7 |
| N-H | COC(=O)C[N]c1cccc(NC(C)=O)c1 + [H] (hydrogen atom) | 91.7 |
| C-C | COC(=O)CNc1cccc(N[C]=O)c1 + [CH3] (methyl radical) | 87.7 |
| C-C | CO[C]=O + [CH2]Nc1cccc(NC(C)=O)c1 | 85.1 |
| C-N | COC(=O)CNc1cccc([NH])c1 + C[C]=O (acetyl radical) | 83.2 |
| C-H | COC(=O)[CH]Nc1cccc(NC(C)=O)c1 + [H] (hydrogen atom) | 79.6 |
| C-N | [CH2]C(=O)OC + CC(=O)Nc1cccc([NH])c1 | 70.4 |

## COC(=O)CNc1cccc(OC(C)=O)c1

| bond | radicals formed | bond dissociation enthalpy (kcal/mol) |
| --- | --- | --- |
| C-H | COC(=O)CNc1cc[c]c(OC(C)=O)c1 + [H] (hydrogen atom) | 115.8 |
| C-H | COC(=O)CNc1[c]ccc(OC(C)=O)c1 + [H] (hydrogen atom) | 113.7 |
| C-H | COC(=O)CNc1[c]c(OC(C)=O)ccc1 + [H] (hydrogen atom) | 113.1 |
| C-H | COC(=O)CNc1c[c]cc(OC(C)=O)c1 + [H] (hydrogen atom) | 112.8 |
| C-O | C[O] (methoxy radical) + CC(=O)Oc1cccc(NC[C]=O)c1 | 102.0 |
| C-N | COC(=O)C[NH] + CC(=O)Oc1c[c]ccc1 | 101.5 |
| C-O | COC(=O)CNc1c[c]ccc1 + CC([O])=O | 100.1 |
| C-H | [CH2]OC(=O)CNc1cccc(OC(C)=O)c1 + [H] (hydrogen atom) | 99.8 |
| C-H | [CH2]C(=O)Oc1cccc(NCC(=O)OC)c1 + [H] (hydrogen atom) | 98.7 |
| C-C | COC(=O)CNc1cccc(O[C]=O)c1 + [CH3] (methyl radical) | 92.6 |
| N-H | COC(=O)C[N]c1cccc(OC(C)=O)c1 + [H] (hydrogen atom) | 91.2 |
| C-C | CO[C]=O + [CH2]Nc1cccc(OC(C)=O)c1 | 85.2 |
| C-H | COC(=O)[CH]Nc1cccc(OC(C)=O)c1 + [H] (hydrogen atom) | 79.6 |
| C-O | COC(=O)CNc1cccc([O])c1 + C[C]=O (acetyl radical) | 74.8 |
| C-N | [CH2]C(=O)OC + CC(=O)Oc1cccc([NH])c1 | 70.2 |

## COC(=O)CNc1cccc(OC)c1

| bond | radicals formed | bond dissociation enthalpy (kcal/mol) |
| --- | --- | --- |
| C-H | COC(=O)CNc1[c]ccc(OC)c1 + [H] (hydrogen atom) | 114.1 |
| C-H | COC(=O)CNc1[c]c(OC)ccc1 + [H] (hydrogen atom) | 113.8 |
| C-H | COC(=O)CNc1cc[c]c(OC)c1 + [H] (hydrogen atom) | 113.7 |
| C-H | COC(=O)CNc1c[c]cc(OC)c1 + [H] (hydrogen atom) | 112.3 |
| C-O | COC(=O)CNc1c[c]ccc1 + C[O] (methoxy radical) | 101.9 |
| C-O | C[O] (methoxy radical) + COc1cccc(NC[C]=O)c1 | 101.8 |
| C-N | COC(=O)C[NH] + COc1c[c]ccc1 | 101.0 |
| C-H | [CH2]OC(=O)CNc1cccc(OC)c1 + [H] (hydrogen atom) | 99.8 |
| C-H | [CH2]Oc1cccc(NCC(=O)OC)c1 + [H] (hydrogen atom) | 97.5 |
| N-H | COC(=O)C[N]c1cccc(OC)c1 + [H] (hydrogen atom) | 90.9 |
| C-C | CO[C]=O + [CH2]Nc1cccc(OC)c1 | 85.0 |
| C-H | COC(=O)[CH]Nc1cccc(OC)c1 + [H] (hydrogen atom) | 79.2 |
| C-N | [CH2]C(=O)OC + COc1cccc([NH])c1 | 69.2 |
| C-O | COC(=O)CNc1cccc([O])c1 + [CH3] (methyl radical) | 63.6 |

## COC(=O)CNc1cccc(S(C)(=O)=O)c1

| bond | radicals formed | bond dissociation enthalpy (kcal/mol) |
| --- | --- | --- |
| C-H | COC(=O)CNc1cc[c]c(S(C)(=O)=O)c1 + [H] (hydrogen atom) | 115.5 |
| C-H | COC(=O)CNc1[c]c(S(C)(=O)=O)ccc1 + [H] (hydrogen atom) | 114.6 |
| C-H | COC(=O)CNc1[c]ccc(S(C)(=O)=O)c1 + [H] (hydrogen atom) | 113.5 |
| C-H | COC(=O)CNc1c[c]cc(S(C)(=O)=O)c1 + [H] (hydrogen atom) | 112.9 |
| C-H | [CH2]S(=O)(=O)c1cccc(NCC(=O)OC)c1 + [H] (hydrogen atom) | 104.3 |
| C-N | COC(=O)C[NH] + CS(=O)(=O)c1c[c]ccc1 | 102.5 |
| C-O | C[O] (methoxy radical) + CS(=O)(=O)c1cccc(NC[C]=O)c1 | 102.4 |
| C-H | [CH2]OC(=O)CNc1cccc(S(C)(=O)=O)c1 + [H] (hydrogen atom) | 100.0 |
| N-H | COC(=O)C[N]c1cccc(S(C)(=O)=O)c1 + [H] (hydrogen atom) | 92.0 |
| C-O | [CH3] (methyl radical) + CS(=O)(=O)c1cccc(NCC([O])=O)c1 | 89.9 |
| C-C | CO[C]=O + [CH2]Nc1cccc(S(C)(=O)=O)c1 | 85.4 |
| C-S | COC(=O)CNc1c[c]ccc1 + C[S](=O)=O | 83.9 |
| C-H | COC(=O)[CH]Nc1cccc(S(C)(=O)=O)c1 + [H] (hydrogen atom) | 80.5 |
| C-N | [CH2]C(=O)OC + CS(=O)(=O)c1cccc([NH])c1 | 71.8 |
| C-S | COC(=O)CNc1cccc([S](=O)=O)c1 + [CH3] (methyl radical) | 71.6 |

## COC(=O)CNc1cccc(S)c1

| bond | radicals formed | bond dissociation enthalpy (kcal/mol) |
| --- | --- | --- |
| C-H | COC(=O)CNc1cc[c]c(S)c1 + [H] (hydrogen atom) | 114.0 |
| C-H | COC(=O)CNc1[c]ccc(S)c1 + [H] (hydrogen atom) | 113.6 |
| C-H | COC(=O)CNc1[c]c(S)ccc1 + [H] (hydrogen atom) | 113.1 |
| C-H | COC(=O)CNc1c[c]cc(S)c1 + [H] (hydrogen atom) | 112.4 |
| C-O | C[O] (methoxy radical) + O=[C]CNc1cccc(S)c1 | 102.1 |
| C-N | COC(=O)C[NH] + Sc1c[c]ccc1 | 101.2 |
| C-H | [CH2]OC(=O)CNc1cccc(S)c1 + [H] (hydrogen atom) | 99.9 |
| N-H | COC(=O)C[N]c1cccc(S)c1 + [H] (hydrogen atom) | 92.5 |
| C-S | COC(=O)CNc1c[c]ccc1 + [SH] (sulfanyl radical) | 87.8 |
| C-C | CO[C]=O + [CH2]Nc1cccc(S)c1 | 85.0 |
| S-H | COC(=O)CNc1cccc([S])c1 + [H] (hydrogen atom) | 80.0 |
| C-H | COC(=O)[CH]Nc1cccc(S)c1 + [H] (hydrogen atom) | 79.5 |
| C-N | [CH2]C(=O)OC + [NH]c1cccc(S)c1 | 70.1 |